Proton affinities (computed, gas phase, 298.15 K, from a machine-learned potential, ±2 kJ/mol)

**O=C(CCO)NCS**

ion formed	atom	proton affinity (kJ/mol)
OCCC(=[OH+])NCS	O	906.9

**O=C(CCO)NCc1ccccc1**

ion formed	atom	proton affinity (kJ/mol)
OCCC(=[OH+])NCc1ccccc1	O	930.5

**O=C(CCc1ccccc1)NCC(F)(F)F**

ion formed	atom	proton affinity (kJ/mol)
[OH+]=C(CCc1ccccc1)NCC(F)(F)F	O	891.1